Tautomeric equilibria (computed, gas phase, 298.15 K, ±0.7 kcal/mol)

| tautomer A | tautomer B | ΔH (A to B) (kcal/mol) | ΔG (A to B) (kcal/mol) | B at equilibrium (%) |
| --- | --- | --- | --- | --- |
| CS(=O)(=O)c1cccc(C(=O)OCC=O)c1 | CS(=O)(=O)c1cccc(C(=O)OC=CO)c1 | 7.5 | 7.9 | <1 |
| CS(=O)(=O)c1cccc(C(=O)OC[N+](=O)[O-])c1 | CS(=O)(=O)c1cccc(C(=O)OC=[N+]([O-])O)c1 | 16.4 | 15.6 | <1 |
| CSCOC(=O)c1cccc(C(N)=O)c1 | CSCOC(=O)c1cccc(C(=N)O)c1 | 11.7 | 11.7 | <1 |